Computed electron affinities of radicals (isolated molecules, 298.15 K, from a machine-learned potential, ±2 kJ/mol)

radical               anion                  electron affinity (kJ/mol)
NCC[N]C(=O)C(N)S      NCC[N-]C(=O)C(N)S      301
NCCNC(=O)[C](N)S      NCCNC(=O)[C-](N)S      129
NCCNC(=O)C(N)[S]      NCCNC(=O)C(N)[S-]      277
[CH2]C(=O)COCN        [CH2-]C(=O)COCN        214
CC(=O)[CH]OCN         CC(=O)[CH-]OCN         155
[NH]Cc1nc(CO)co1      [NH-]Cc1nc(CO)co1      123
NCc1nc(C[O])co1       NCc1nc(C[O-])co1       212
[CH2]C(=O)NC(C)(C)CO  [CH2-]C(=O)NC(C)(C)CO  194
CC(=O)NC(C)(C)C[O]    CC(=O)NC(C)(C)C[O-]    252
CN(C)CC([O])=CC#N     CN(C)CC([O-])=CC#N     283
CN(C)[C]1CNC1=O       CN(C)[C-]1CNC1=O       104
[O]B(O)C=CC=C=O       O=C=CC=CB([O-])O       309
COCC([O])(C#N)C=O     COCC([O-])(C#N)C=O     336